Conformers of C=Cn1nnnc1NC(=O)Nc1ccco1 (computed, gas phase, atoms numbered as in the SMILES, hydrogens last, from a machine-learned potential, ±0.4 kJ/mol):

{"conformer": "1", "shape": "C1-C2-N3-N4 147°; N6-C7-N8-C9 -1°; C7-N8-C9-O10 177°; N8-C9-N11-C12 -178°; C9-N11-C12-C13 0°; hydrogen bond N11-H···N6 1.93 Å", "delta_e_kj_per_mol": 0.0}
{"conformer": "2", "shape": "C1-C2-N3-N4 0°; N6-C7-N8-C9 0°; C7-N8-C9-O10 -179°; N8-C9-N11-C12 180°; C9-N11-C12-C13 -1°; hydrogen bond N11-H···N6 1.93 Å", "delta_e_kj_per_mol": 0.4}
{"conformer": "3", "shape": "C1-C2-N3-N4 148°; N6-C7-N8-C9 3°; C7-N8-C9-O10 174°; N8-C9-N11-C12 -178°; C9-N11-C12-C13 -102°; hydrogen bond N11-H···N6 1.94 Å", "delta_e_kj_per_mol": 9.1}
{"conformer": "4", "shape": "C1-C2-N3-N4 -2°; N6-C7-N8-C9 -124°; C7-N8-C9-O10 -14°; N8-C9-N11-C12 179°; C9-N11-C12-C13 3°", "delta_e_kj_per_mol": 17.8}
{"conformer": "5", "shape": "C1-C2-N3-N4 0°; N6-C7-N8-C9 0°; C7-N8-C9-O10 180°; N8-C9-N11-C12 180°; C9-N11-C12-C13 -179°; hydrogen bond N11-H···N6 1.89 Å", "delta_e_kj_per_mol": 19.1}